Conformers (computed, gas phase, atoms numbered as in the SMILES, hydrogens last, from a machine-learned potential, ±0.4 kJ/mol):

C=CN1CSc2noc(/N=N\c3nnon3)c2[C@@H]1[P@@](C)COC:

| conformer | shape | energy above the lowest (kJ/mol) |
| --- | --- | --- |
| 1 | C1-C2-N3-C4 6°; O8-C9-N10-N11 -29°; N10-N11-C12-N13 -51°; C17-C18-P19-C20 62°; C18-P19-C21-O22 -50° | 0.00 |
| 2 | C1-C2-N3-C4 -147°; O8-C9-N10-N11 -28°; N10-N11-C12-N13 131°; C17-C18-P19-C20 60°; C18-P19-C21-O22 -54° | 1.45 |
| 3 | C1-C2-N3-C4 -144°; O8-C9-N10-N11 -27°; N10-N11-C12-N13 -51°; C17-C18-P19-C20 59°; C18-P19-C21-O22 -178° | 8.69 |

C=CN1Cc2nnncc2[C@@](S)(S(=O)(=O)C[Si](C)(C)C)C1:

| conformer | shape | energy above the lowest (kJ/mol) |
| --- | --- | --- |
| 1 | C1-C2-N3-C4 8°; C10-C11-S12-H28 71°; C10-C11-S13-O14 -72°; C11-S13-C16-Si17 165°; S13-C16-Si17-C18 -80° | 0.00 |
| 2 | C1-C2-N3-C4 9°; C10-C11-S12-H28 -81°; C10-C11-S13-O14 -74°; C11-S13-C16-Si17 166°; S13-C16-Si17-C18 42° | 1.52 |
| 3 | C1-C2-N3-C4 7°; C10-C11-S12-H28 167°; C10-C11-S13-O14 -59°; C11-S13-C16-Si17 -164°; S13-C16-Si17-C18 -162° | 2.10 |
| 4 | C1-C2-N3-C4 -142°; C10-C11-S12-H28 68°; C10-C11-S13-O14 57°; C11-S13-C16-Si17 166°; S13-C16-Si17-C18 162° | 3.33 |
| 5 | C1-C2-N3-C4 -141°; C10-C11-S12-H28 168°; C10-C11-S13-O14 -62°; C11-S13-C16-Si17 175°; S13-C16-Si17-C18 53° | 7.77 |